## Reaction thermochemistry (computed, gas phase, 298.15 K, from a machine-learned potential, ±3 kJ/mol)

{"reaction": "CC#CC=CSC(CCBr)C(C)(C)C = C=CC(SC=CC#CC)C(C)(C)C + hydrogen bromide (Br)", "type": "reverse of the addition of hydrogen bromide to the C=C bond", "heat_of_reaction_kj_per_mol": 70}
{"reaction": "CS(=O)(=O)c1ccc(Cl)c(C(=O)CF)c1 + hydrogen chloride (Cl) = CS(=O)(=O)c1cccc(C(=O)CF)c1 + chlorine (ClCl)", "type": "reverse of the chlorination of the aromatic ring", "heat_of_reaction_kj_per_mol": 106}
{"reaction": "CN=NCCO = CN=NCC=O + hydrogen ([H][H])", "type": "reverse of the hydrogenation of the C=O bond", "heat_of_reaction_kj_per_mol": 86}
{"reaction": "CN=CCC(=O)Cc1ccccc1 + water (O) = O=CCC(=O)Cc1ccccc1 + methylamine (CN)", "type": "reverse of the imine formation with methylamine", "heat_of_reaction_kj_per_mol": 24}